# Electron affinities of radicals, computed (isolated molecules, 298.15 K, ±0.5 kcal/mol)

radical,anion,electron affinity (kcal/mol)
CC(=O)N[C]1CC(CO)OC1=O,CC(=O)N[C-]1CC(CO)OC1=O,42.9
[CH2]C(=O)NC1CC(CO)OC1=O,[CH2-]C(=O)NC1CC(CO)OC1=O,45.1
CCC1=Cc2cccc(OC)c2[N]1,CCc1cc2cccc(OC)c2[n-]1,57.9
CC(=O)NC1CC(C[O])OC1=O,CC(=O)NC1CC(C[O-])OC1=O,61.8
O=C[CH]C(=O)C=CCBr,O=C[CH-]C(=O)C=CCBr,73.7
CC(=O)[N]C1CC(CO)OC1=O,CC(=O)[N-]C1CC(CO)OC1=O,75.2